## Isomers, calculated (gas phase, 298.15 K, machine-learned potential, ±1.2 kJ/mol)

### C17H21NOS

isomer: ΔH relative to the lowest isomer listed (kJ/mol)
C=C[C@@]12CC[C@H](N)C[C@@H]1SCc1cc(C=O)cc(C)c12: 10.6
C=C[C@@]12CC[C@@H](N)C[C@@H]1SCc1cc(C=O)cc(C)c12: 9.7
C=C[C@@]12CC[C@H](N)C[C@H]1SCc1cc(C=O)cc(C)c12: 0.8
C=C[C@@]12CC[C@@H](N)C[C@H]1SCc1cc(C=O)cc(C)c12: 0.0

### C6H7NO

C#CC/C=N\C(C)=O: 5.5
C#CC/C=N/C(C)=O: 0.0

### C5H9FN2O3

N[C@@H]1N[C@@H](C(=O)O)[C@H](F)[C@H]1O: 8.5
N[C@@H]1N[C@H](C(=O)O)[C@@H](F)[C@@H]1O: 3.3
N[C@@H]1N[C@@H](C(=O)O)[C@H](F)[C@@H]1O: 2.9
N[C@@H]1N[C@@H](C(=O)O)[C@@H](F)[C@@H]1O: 0.0

### C14H21FN2S2

F[C@@H]1CCC[C@@]2(S)CCC[C@@]2(SCc2c[nH]cn2)C1: 5.7
F[C@@H]1CCC[C@@]2(S)CCC[C@]2(SCc2c[nH]cn2)C1: 4.6
F[C@@H]1CCC[C@]2(S)CCC[C@]2(SCc2c[nH]cn2)C1: 1.7
F[C@@H]1CCC[C@]2(S)CCC[C@@]2(SCc2c[nH]cn2)C1: 0.0

### C11H17N3O2

Oc1n[nH]nc1CO[C@@H]1CC[C@@H]2CC[C@H]2C1: 21.0
Oc1n[nH]nc1CO[C@@H]1CC[C@H]2CC[C@@H]2C1: 19.9
Oc1n[nH]nc1CO[C@@H]1CC[C@@H]2CC[C@@H]2C1: 0.9
Oc1n[nH]nc1CO[C@@H]1CC[C@H]2CC[C@H]2C1: 0.0

### C10H12O2

C=C(C#CC)CO/C=C/[C@@H]1CO1: 1.8
C=C(C#CC)CO/C=C\[C@@H]1CO1: 0.0

### C13H16O8S

COC(=O)[C@@H](C)[C@@H]1[C@H](C(=O)O)S[C@@](C(C)=O)(C(=O)O)[C@H]1C=O: 10.2
COC(=O)[C@@H](C)[C@@H]1[C@@H](C=O)[C@](C(C)=O)(C(=O)O)S[C@H]1C(=O)O: 2.5
COC(=O)[C@@H](C)[C@@H]1[C@@H](C(=O)O)S[C@@](C(C)=O)(C(=O)O)[C@H]1C=O: 0.0

### C17H24OS2

C=CC[C@@]1(SC)O[C@H](S)CC[C@@H]1CCc1ccccc1: 22.6
C=CC[C@@]1(SC)O[C@@H](S)CC[C@@H]1CCc1ccccc1: 15.0
C=CC[C@@]1(SC)O[C@H](S)CC[C@H]1CCc1ccccc1: 13.7
C=CC[C@@]1(SC)O[C@@H](S)CC[C@H]1CCc1ccccc1: 0.0